## Computed enthalpies of homolysis (isolated molecules, 298.15 K, machine-learned potential, ±0.5 kcal/mol)

### C#CCNCC1CC1

bond	radicals formed	enthalpy of homolysis (kcal/mol)
C-H	[C]#CCNCC1CC1 + hydrogen atom ([H])	132.4
C-C	[C]#C + [CH2]NCC1CC1	116.7
C-H	C#CCNCC1[CH]C1 + hydrogen atom ([H])	109.0
C-H	C#CCNC[C]1CC1 + hydrogen atom ([H])	107.5
N-H	C#CC[N]CC1CC1 + hydrogen atom ([H])	96.8
C-C	C#CCN[CH2] + [CH]1CC1	92.9
C-H	C#CCN[CH]C1CC1 + hydrogen atom ([H])	92.9
C-N	C#CC[NH] + [CH2]C1CC1	82.0
C-H	C#C[CH]NCC1CC1 + hydrogen atom ([H])	81.3
C-N	C#C[CH2] + [NH]CC1CC1	71.2

### CC(C)CC(=S)c1ccc(N)cc1

bond	radicals formed	enthalpy of homolysis (kcal/mol)
C-H	CC(C)CC(=S)c1c[c]c(N)cc1 + hydrogen atom ([H])	113.3
C-H	CC(C)CC(=S)c1[c]cc(N)cc1 + hydrogen atom ([H])	110.9
C-N	CC(C)CC(=S)c1cc[c]cc1 + amino radical ([NH2])	106.2
C-H	[CH2]C(C)CC(=S)c1ccc(N)cc1 + hydrogen atom ([H])	101.9
C-C	CC(C)C[C]=S + Nc1cc[c]cc1	101.8
C-H	C[C](C)CC(=S)c1ccc(N)cc1 + hydrogen atom ([H])	96.3
N-H	CC(C)CC(=S)c1ccc([NH])cc1 + hydrogen atom ([H])	90.6
C-C	methyl radical ([CH3]) + C[CH]CC(=S)c1ccc(N)cc1	87.9
C-H	CC(C)[CH]C(=S)c1ccc(N)cc1 + hydrogen atom ([H])	83.6
C-C	[CH2]C(C)C + Nc1ccc([C]=S)cc1	82.3
C-C	isopropyl radical (C[CH]C) + [CH2]C(=S)c1ccc(N)cc1	72.2